Calculated geometry (gas phase, Å, at the energy minimum)

**COCOc1nnno1, C3H5N3O3**

14
COCOc1nnno1 C3H5N3O3
N -1.54 2.84 1.44
O 0.47 -1.42 0.13
C -0.29 1.42 0.40
N -0.81 2.25 2.25
O -1.23 2.31 0.14
H -1.03 -1.45 -1.31
H 0.47 -2.31 -1.74
C -0.22 -2.07 -0.93
H -0.63 -2.99 -0.51
H 1.76 0.04 0.55
N 0.02 1.33 1.67
C 1.13 -0.29 -0.27
H 1.69 -0.44 -1.19
O 0.21 0.78 -0.62

Rotational constants (GHz): 4.598, 0.976, 0.929

**CN(C)C(=S)Cc1ccccc1, C10H13NS**

25
CN(C)C(=S)Cc1ccccc1 C10H13NS
H -2.11 -1.66 -0.83
H -2.01 0.69 -0.67
C 1.54 2.77 -0.89
H -1.22 -3.89 -0.29
C -0.84 -3.02 0.23
H 2.09 2.62 -1.81
C -0.87 -0.63 0.59
H 0.54 -4.14 1.43
H -2.14 1.04 1.05
C -1.34 -1.76 -0.08
H 0.67 1.21 -2.82
H 1.13 3.78 -0.85
H 1.38 -2.14 2.62
S -0.30 2.96 1.40
C 0.62 -2.04 1.86
C -0.39 1.82 0.20
C 0.14 -3.16 1.20
C 0.49 0.76 -1.85
N 0.46 1.80 -0.84
C 0.11 -0.78 1.56
H 1.29 0.04 -1.64
H 2.20 2.65 -0.03
C -1.45 0.74 0.27
H 0.48 0.10 2.08
H -0.45 0.22 -1.88

Rotational constants (GHz): 1.489, 0.508, 0.461